Vibrations of C#C/C=C\N(C)CCCl, C7H10ClN (computed, isolated molecules, harmonic):

Harmonic vibrations (cm^-1): 41, 74, 95, 119, 161, 180, 212, 324, 329, 394, 447, 484, 546, 572, 656, 680, 710, 736, 803, 910, 945, 960, 1009, 1050, 1113, 1150, 1185, 1230, 1260, 1312, 1365, 1399, 1418, 1454, 1474, 1479, 1491, 1496, 1531, 1675, 2136, 3032, 3065, 3097, 3103, 3118, 3130, 3168, 3177, 3196, 3462
Zero-point energy: 97.4 kcal/mol
Entropy at 298.15 K (vibrations below 60 cm^-1 counted as 60): 423.7 J/(mol K)
Rotational constants (GHz): 1.840, 0.964, 0.709